Enthalpies of homolysis of C#Cc1cccc(C(C)C)c1, computed (isolated molecules, 298.15 K, ±0.02 eV):

| bond | radicals formed | enthalpy of homolysis (eV) |
| --- | --- | --- |
| C-C | [C]#C + CC(C)c1c[c]ccc1 | 6.055 |
| C-C | C#Cc1c[c]ccc1 + isopropyl radical (C[CH]C) | 4.383 |
| C-C | C#Cc1cccc([CH]C)c1 + methyl radical ([CH3]) | 3.326 |
| C-H | [C]#Cc1cccc(C(C)C)c1 + hydrogen atom ([H]) | 5.655 |
| C-H | C#Cc1[c]ccc(C(C)C)c1 + hydrogen atom ([H]) | 4.951 |
| C-H | C#Cc1c[c]cc(C(C)C)c1 + hydrogen atom ([H]) | 4.886 |
| C-H | C#Cc1cc[c]c(C(C)C)c1 + hydrogen atom ([H]) | 4.868 |
| C-H | C#Cc1cccc([C](C)C)c1 + hydrogen atom ([H]) | 3.774 |
| C-H | C#Cc1cccc(C([CH2])C)c1 + hydrogen atom ([H]) | 4.405 |
| C-H | C#Cc1[c]c(C(C)C)ccc1 + hydrogen atom ([H]) | 4.910 |